Calculated positions (Å), relaxed molecules. Atoms in no particular order

atom x y z
H1 -2.047 -0.275 2.418
H2 -0.715 -1.046 -1.959
H3 -0.332 -2.006 -4.193
H4 1.328 1.122 1.813
N5 0.381 0.835 1.630
C6 0.477 -1.581 -3.618
H7 1.465 -1.594 -4.060
C8 0.113 0.210 0.419
C9 1.327 0.069 -0.418
C10 -1.931 0.797 2.560
O11 -0.011 1.711 3.650
H12 2.334 -0.523 -2.131
H13 -2.366 1.271 1.682
H14 2.251 0.448 -0.002
C15 -0.483 1.155 2.683
H16 -2.429 1.125 3.465
C17 1.367 -0.490 -1.642
C18 0.268 -1.059 -2.401
O19 -0.997 -0.169 0.103

Bonds of each atom but hydrogen, with their lengths:
N5: H4 1.006, C8 1.389, C15 1.399
C6: H3 1.080, H7 1.082, C18 1.341
C8: N5 1.389, C9 1.481, O19 1.215
C9: C8 1.481, H14 1.082, C17 1.346
C10: H1 1.088, H13 1.088, C15 1.497, H16 1.084
O11: C15 1.211
C15: N5 1.399, C10 1.497, O11 1.211
C17: C9 1.346, H12 1.084, C18 1.452
C18: H2 1.078, C6 1.341, C17 1.452
O19: C8 1.215

Double bonds: C6=C18, C8=O19, C9=C17, O11=C15

C17=C9 Z: C18 and C8 on the same side

SMILES: C=C/C=C\C(=O)NC(C)=O

Atoms in the order of the SMILES: C6, C18, C17, C9, C8, O19, N5, C15, C10, O11

atom x y z
H1 -0.458 0.134 -2.556
C2 -0.642 0.355 -1.508
H3 -0.058 1.522 0.917
H4 1.348 0.557 1.329
C5 0.411 -2.018 1.815
H6 0.992 -0.790 -0.800
H7 -0.135 -2.790 2.354
H8 -1.452 -0.249 -1.113
S9 -0.706 -0.616 1.643
H10 1.379 0.901 -1.084
C11 0.397 0.537 0.796
O12 -2.184 1.999 -0.913
N13 -1.121 1.771 -1.469
C14 0.622 0.228 -0.680
O15 -0.395 2.616 -1.974
H16 1.289 -1.738 2.393
H17 0.713 -2.418 0.850

Bonds of each atom but hydrogen, with their lengths:
C2: H1 1.087, H8 1.085, N13 1.495, C14 1.516
C5: H7 1.088, S9 1.801, H16 1.088, H17 1.087
S9: C5 1.801, C11 1.806
C11: H3 1.092, H4 1.090, S9 1.806, C14 1.525
O12: N13 1.221
N13: C2 1.495, O12 1.221, O15 1.223
C14: C2 1.516, H6 1.090, H10 1.091, C11 1.525
O15: N13 1.223

Double bond: N13=O15

SMILES: CSCCC[N+](=O)[O-]

Atoms in the order of the SMILES: C5, S9, C11, C14, C2, N13, O15, O12

atom x y z
C1 -2.031 1.793 0.407
H2 0.190 2.694 1.519
H3 -0.360 -2.283 -0.283
F4 -2.349 1.683 -0.891
C5 -0.909 -0.411 0.405
C6 -0.783 1.014 0.729
F7 -3.085 1.328 1.098
F8 -1.924 3.092 0.680
H9 1.901 -2.952 -1.243
C10 1.962 -1.896 -1.506
H11 1.136 1.093 1.579
C12 0.245 1.635 1.313
O13 2.143 -0.274 0.227
H14 1.354 -1.749 -2.398
H15 2.995 -1.627 -1.707
H16 -1.923 -0.787 0.477
C17 0.004 -1.292 -0.039
C18 1.433 -1.060 -0.368

Bonds of each atom but hydrogen, with their lengths:
C1: F4 1.341, C6 1.506, F7 1.343, F8 1.332
F4: C1 1.341
C5: C6 1.467, H16 1.084, C17 1.344
C6: C1 1.506, C5 1.467, C12 1.335
F7: C1 1.343
F8: C1 1.332
C10: H9 1.090, H14 1.089, H15 1.086, C18 1.508
C12: H2 1.080, C6 1.335, H11 1.076
O13: C18 1.215
C17: H3 1.084, C5 1.344, C18 1.485
C18: C10 1.508, O13 1.215, C17 1.485

Double bonds: C5=C17, C6=C12, O13=C18

C5=C17 Z: C6 and C18 on the same side

SMILES: C=C(/C=C\C(C)=O)C(F)(F)F

Atoms in the order of the SMILES: C12, C6, C5, C17, C18, C10, O13, C1, F8, F4, F7

atom x y z
H1 0.038 1.993 -0.601
H2 0.922 -1.446 0.846
C3 -0.456 -0.067 -0.077
H4 -1.681 1.622 -0.648
C5 2.052 0.292 0.358
H6 0.550 -0.041 1.829
C7 0.765 -0.365 0.809
C8 -1.651 -0.799 0.529
C9 -0.234 -0.576 -1.500
H10 -0.870 1.824 0.906
H11 -1.475 -1.875 0.557
H12 -2.551 -0.618 -0.061
H13 -1.143 -0.454 -2.090
H14 1.987 1.376 0.366
C15 -0.755 1.431 -0.105
Cl16 3.391 -0.132 1.469
H17 0.027 -1.635 -1.498
H18 2.363 -0.039 -0.628
H19 -1.840 -0.460 1.548
H20 0.561 -0.030 -2.009

Bonds of each atom but hydrogen, with their lengths:
C3: C7 1.538, C8 1.527, C9 1.528, C15 1.528
C5: C7 1.514, H14 1.086, Cl16 1.791, H18 1.086
C7: H2 1.093, C3 1.538, C5 1.514, H6 1.092
C8: C3 1.527, H11 1.091, H12 1.091, H19 1.090
C9: C3 1.528, H13 1.091, H17 1.091, H20 1.091
C15: H1 1.091, C3 1.528, H4 1.090, H10 1.091
Cl16: C5 1.791

SMILES: CC(C)(C)CCCl

Atoms in the order of the SMILES: C15, C3, C9, C8, C7, C5, Cl16

atom x y z
H1 -2.268 0.226 -2.445
C2 1.419 -1.868 -0.321
C3 -3.071 2.760 -0.387
N4 4.501 -0.648 0.947
C5 3.352 -0.289 0.111
C6 -1.804 1.113 0.782
H7 -0.909 -2.895 0.660
H8 2.616 0.339 0.620
C9 -3.008 2.024 -1.554
H10 4.185 -1.141 1.771
H11 0.630 -0.224 0.891
C12 -0.985 -0.953 -0.408
H13 -1.343 0.774 1.700
C14 2.710 -1.533 -0.416
C15 -1.715 0.337 -0.377
H16 3.385 -2.218 -0.913
H17 -2.553 2.931 1.678
F18 -3.728 3.933 -0.389
H19 -3.484 2.395 -2.449
H20 3.734 0.291 -0.732
C21 -0.881 -1.825 0.809
C22 0.341 -1.097 0.323
C23 -2.480 2.326 0.786
H24 -1.358 -1.476 1.713
C25 -2.326 0.812 -1.538
H26 4.978 0.185 1.264
H27 -1.037 -1.469 -1.358
H28 1.104 -2.806 -0.768

Bonds of each atom but hydrogen, with their lengths:
C2: C14 1.337, C22 1.474, H28 1.086
C3: C9 1.381, F18 1.344, C23 1.383
N4: C5 1.466, H10 1.011, H26 1.011
C5: N4 1.466, H8 1.093, C14 1.496, H20 1.092
C6: H13 1.082, C15 1.398, C23 1.389
C9: C3 1.381, H19 1.079, C25 1.391
C12: C15 1.483, C21 1.501, C22 1.521, H27 1.082
C14: C2 1.337, C5 1.496, H16 1.083
C15: C6 1.398, C12 1.483, C25 1.395
F18: C3 1.344
C21: H7 1.081, C12 1.501, C22 1.503, H24 1.080
C22: C2 1.474, H11 1.081, C12 1.521, C21 1.503
C23: C3 1.383, C6 1.389, H17 1.080
C25: H1 1.081, C9 1.391, C15 1.395

Double bond: C2=C14
Aromatic bonds: C3:C9, C3:C23, C6:C15, C6:C23, C9:C25, C15:C25

C14=C2 Z: C5 and C22 on the same side

SMILES: NC/C=C\[C@@H]1C[C@H]1c1ccc(F)cc1

Atoms in the order of the SMILES: N4, C5, C14, C2, C22, C21, C12, C15, C25, C9, C3, F18, C23, C6

atom x y z
N1 -2.518 -2.094 1.225
H2 0.361 -1.295 0.642
C3 -1.961 0.047 -0.176
H4 -0.354 1.394 -0.583
H5 0.420 -0.949 -1.089
H6 2.646 -0.738 -0.018
F7 -0.492 1.033 1.380
C8 0.519 -0.507 -0.095
H9 2.012 0.548 1.027
C10 -2.284 -1.143 0.611
H11 2.942 1.434 -0.885
H12 -2.673 0.836 0.067
C13 1.910 0.066 0.052
C14 -0.548 0.550 0.075
H15 -2.075 -0.193 -1.233
O16 2.092 1.008 -0.999

Bonds of each atom but hydrogen, with their lengths:
N1: C10 1.156
C3: C10 1.463, H12 1.090, C14 1.521, H15 1.090
F7: C14 1.393
C8: H2 1.090, H5 1.092, C13 1.512, C14 1.512
C10: N1 1.156, C3 1.463
C13: H6 1.092, C8 1.512, H9 1.092, O16 1.423
C14: C3 1.521, H4 1.088, F7 1.393, C8 1.512
O16: H11 0.958, C13 1.423

Triple bond: N1#C10

C14 [C@@H]: H4, F7, C8 clockwise seen from C3

SMILES: N#CC[C@@H](F)CCO

Atoms in the order of the SMILES: N1, C10, C3, C14, F7, C8, C13, O16

atom x y z
C1 1.799 4.095 -3.122
H2 1.206 -1.010 0.932
C3 -2.050 0.064 0.309
N4 2.578 4.658 -3.769
H5 1.100 -2.016 -0.529
C6 -2.054 1.356 0.057
C7 1.993 -3.024 1.298
C8 1.073 -2.028 0.559
H9 0.129 0.292 -1.168
C10 -1.048 2.041 -0.765
H11 1.795 1.492 -2.545
C12 -2.023 -1.215 0.567
H13 -0.886 -1.031 2.363
H14 -1.995 3.955 -0.549
H15 -1.969 -2.420 2.327
H16 0.920 -2.593 3.157
H17 -0.516 -3.511 0.623
C18 0.835 3.401 -2.321
H19 -0.331 5.159 -1.925
C20 -0.235 4.096 -1.757
C21 -1.165 3.416 -0.985
H22 2.183 -3.909 0.693
C23 0.031 1.356 -1.336
C24 0.964 2.024 -2.106
H25 0.682 -4.281 2.662
H26 -2.539 -1.893 -0.106
H27 2.937 -2.650 1.686
C28 -0.134 -2.702 1.251
C29 -1.278 -1.825 1.726
C30 0.846 -3.267 2.303
H31 -2.847 1.969 0.472

Bonds of each atom but hydrogen, with their lengths:
C1: N4 1.159, C18 1.433
C3: C6 1.316, C12 1.305
N4: C1 1.159
C6: C3 1.316, C10 1.469, H31 1.085
C7: C8 1.544, H22 1.089, H27 1.087, C30 1.544
C8: H2 1.092, H5 1.088, C7 1.544, C28 1.546
C10: C6 1.469, C21 1.397, C23 1.400
C12: C3 1.305, H26 1.086, C29 1.507
C18: C1 1.433, C20 1.395, C24 1.400
C20: C18 1.395, H19 1.080, C21 1.387
C21: C10 1.397, H14 1.081, C20 1.387
C23: H9 1.082, C10 1.400, C24 1.382
C24: H11 1.080, C18 1.400, C23 1.382
C28: C8 1.546, H17 1.093, C29 1.518, C30 1.545
C29: C12 1.507, H13 1.091, H15 1.092, C28 1.518
C30: C7 1.544, H16 1.090, H25 1.088, C28 1.545

Double bonds: C3=C6, C3=C12
Triple bond: C1#N4
Aromatic bonds: C10:C21, C10:C23, C18:C20, C18:C24, C20:C21, C23:C24

SMILES: N#Cc1ccc(C=C=CCC2CCC2)cc1

Atoms in the order of the SMILES: N4, C1, C18, C24, C23, C10, C6, C3, C12, C29, C28, C8, C7, C30, C21, C20

atom x y z
C1 -0.871 0.647 -1.815
C2 0.130 -1.073 3.449
N3 0.256 1.294 -1.425
O4 -0.145 -1.823 0.402
H5 -0.768 -1.196 -0.020
H6 -0.698 1.560 -3.777
H7 0.832 1.720 -2.127
O8 0.541 -0.321 2.300
O9 1.545 0.051 0.115
C10 -1.259 0.787 -3.259
H11 -2.321 1.004 -3.310
P12 1.102 -1.143 1.065
H13 -0.190 -0.352 4.193
H14 -0.697 -1.733 3.191
H15 -1.089 -0.170 -3.749
H16 1.385 2.068 0.104
O17 2.171 -2.075 1.355
C18 0.747 1.211 -0.083
O19 -1.539 -0.017 -1.032
H20 0.966 -1.658 3.824
H21 -0.097 1.220 0.600

Bonds of each atom but hydrogen, with their lengths:
C1: N3 1.357, C10 1.502, O19 1.225
C2: O8 1.433, H13 1.084, H14 1.089, H20 1.087
N3: C1 1.357, H7 1.003, C18 1.431
O4: H5 0.979, P12 1.567
O8: C2 1.433, P12 1.586
O9: P12 1.589, C18 1.422
C10: C1 1.502, H6 1.087, H11 1.085, H15 1.089
P12: O4 1.567, O8 1.586, O9 1.589, O17 1.448
O17: P12 1.448
C18: N3 1.431, O9 1.422, H16 1.085, H21 1.086
O19: C1 1.225

Double bonds: C1=O19, P12=O17

SMILES: CO[P@@](=O)(O)OCNC(C)=O

Atoms in the order of the SMILES: C2, O8, P12, O17, O4, O9, C18, N3, C1, C10, O19